## Dissociation curves (computed, isolated molecules, molecules kept rigid in the shapes that they have in contact, zero with the same shapes far apart, ±0.004 eV)

### C=C[SiH2]C and Fc1ccccc1 (fluorobenzene), Si···C

| distance (Å) | interaction energy (eV) |
| --- | --- |
| 3.41 | -0.054 |
| 3.61 | -0.113 |
| 3.81 | -0.127 |
| 4.01 | -0.120 |
| 4.21 | -0.105 |
| 4.51 | -0.080 |
| 4.81 | -0.058 |
| 5.31 | -0.033 |
| 5.81 | -0.020 |
| 6.81 | -0.008 |
| 7.81 | -0.004 |
| 9.81 | -0.001 |

### N#C[C@@H]1CO1 and O=c1cccc[nH]1 (2-pyridone), O···H

| distance (Å) | interaction energy (eV) |
| --- | --- |
| 1.53 | -0.210 |
| 1.73 | -0.447 |
| 1.93 | -0.500 |
| 2.13 | -0.471 |
| 2.33 | -0.414 |
| 2.63 | -0.322 |
| 2.93 | -0.245 |
| 3.43 | -0.157 |
| 3.93 | -0.104 |
| 4.93 | -0.053 |
| 5.93 | -0.030 |
| 7.93 | -0.014 |

### [OH3+] (hydronium) and CF (fluoromethane), H···F

| distance (Å) | interaction energy (eV) |
| --- | --- |
| 0.97 | -0.062 |
| 1.17 | -1.050 |
| 1.37 | -1.236 |
| 1.57 | -1.153 |
| 1.77 | -0.997 |
| 2.07 | -0.767 |
| 2.37 | -0.590 |
| 2.87 | -0.400 |
| 3.37 | -0.290 |
| 4.37 | -0.174 |
| 5.37 | -0.115 |
| 7.37 | -0.062 |

### CC(N)=C=O and c1ccccc1 (benzene), C···C

| distance (Å) | interaction energy (eV) |
| --- | --- |
| 2.96 | -0.107 |
| 3.16 | -0.192 |
| 3.36 | -0.211 |
| 3.56 | -0.200 |
| 3.76 | -0.177 |
| 4.06 | -0.139 |
| 4.36 | -0.106 |
| 4.86 | -0.066 |
| 5.36 | -0.041 |
| 6.36 | -0.018 |
| 7.36 | -0.009 |
| 9.36 | -0.003 |